Isomers of C6H9ClO, computed (gas phase, 298.15 K, ±0.8 kJ/mol)

isomer	ΔH relative to the lowest isomer listed (kJ/mol)
C=C(C)CO/C=C\Cl	0.0
C=C(C)CO/C=C/Cl	2.4